## Computed electron affinities of radicals (gas phase, 298.15 K, machine-learned potential, ±0.02 eV)

{"radical": "CCCN[CH]C(=O)O", "anion": "CCCN[CH-]C(=O)O", "electron_affinity_ev": 1.075}
{"radical": "CCC[N]CC(=O)OC", "anion": "CCC[N-]CC(=O)OC", "electron_affinity_ev": 1.164}
{"radical": "CCCN[CH]C(=O)OC", "anion": "CCCN[CH-]C(=O)OC", "electron_affinity_ev": 0.985}